Conformers, computed (isolated molecules, atoms numbered as in the SMILES, hydrogens last, ±0.004 eV)

CC(=O)C[C@@H]1C(=O)N[C@H]1c1ccc(F)cc1:

| conformer | shape | energy above the lowest (eV) |
| --- | --- | --- |
| 1 | C1-C2-C4-C5 172°; C2-C4-C5-C6 168°; N8-C9-C10-C11 22° | 0.000 |
| 2 | C1-C2-C4-C5 170°; C2-C4-C5-C6 168°; N8-C9-C10-C11 -154° | 0.000 |
| 3 | C1-C2-C4-C5 94°; C2-C4-C5-C6 170°; N8-C9-C10-C11 -160° | 0.022 |
| 4 | C1-C2-C4-C5 -102°; C2-C4-C5-C6 47°; N8-C9-C10-C11 31° | 0.025 |
| 5 | C1-C2-C4-C5 -168°; C2-C4-C5-C6 47°; N8-C9-C10-C11 29° | 0.032 |

CC(=O)C[C@@H]1NC(=O)[C@H]1C#N:

| conformer | shape | energy above the lowest (eV) |
| --- | --- | --- |
| 1 | C1-C2-C4-C5 -175°; C2-C4-C5-N6 -65° | 0.000 |
| 2 | C1-C2-C4-C5 173°; C2-C4-C5-N6 169° | 0.097 |
| 3 | C1-C2-C4-C5 -107°; C2-C4-C5-N6 49° | 0.121 |